**Reaction enthalpies from bond strengths, computed (isolated molecules, 298.15 K, bond dissociation enthalpies in kJ/mol, from a machine-learned potential, ±3 kJ/mol)**

Fc1ccc(-c2c[nH]c3ccccc23)cc1 + C → CF + c1ccc(-c2c[nH]c3ccccc23)cc1: ΔH 35 kJ/mol
  broken: F-C in Fc1ccc(-c2c[nH]c3ccccc23)cc1 530, C-H in C 438
  formed: F-C in CF 461, C-H in c1ccc(-c2c[nH]c3ccccc23)cc1 472